## Electron affinities of radicals, calculated (gas phase, 298.15 K, ±0.5 kcal/mol)

radical	anion	electron affinity (kcal/mol)
CN(C)C[N]C(=O)C(N)N	CN(C)C[N-]C(=O)C(N)N	69.3
CN(C)CNC(=O)[C](N)N	CN(C)CNC(=O)[C-](N)N	19.6
CN(C)CNC(=O)C([NH])N	CN(C)CNC(=O)C([NH-])N	40.2
CN(C)c1c([S])cccc1[N+](=O)[O-]	CN(C)c1c([S-])cccc1[N+](=O)[O-]	65.1
[CH2]C(=O)Oc1cc(CO)cc([N+](=O)[O-])c1	[CH2-]C(=O)Oc1cc(CO)cc([N+](=O)[O-])c1	62.4
CC(=O)Oc1cc(C[O])cc([N+](=O)[O-])c1	CC(=O)Oc1cc(C[O-])cc([N+](=O)[O-])c1	63.6
CC(C[CH]C(N)=O)C1CC1	CC(C[CH-]C(N)=O)C1CC1	34.6
CC(CCC([NH])=O)C1CC1	CC(CCC([NH-])=O)C1CC1	67.7
COC(=O)c1cccc(O[CH]C(N)=O)c1	COC(=O)c1cccc(O[CH-]C(N)=O)c1	38.8
COC(=O)c1cccc(OCC([NH])=O)c1	COC(=O)c1cccc(OCC([NH-])=O)c1	77.2
[S]C1CCCC1c1ccccc1	[S-]C1CCCC1c1ccccc1	52.1